**Electron affinities of radicals, computed (gas phase, 298.15 K, ±0.03 eV)**

radical                     anion                        electron affinity (eV)
[NH]C(=O)N1CCC(c2ccccc2)C1  [NH-]C(=O)N1CCC(c2ccccc2)C1  2.638